Enthalpies of homolysis (computed, isolated molecules, 298.15 K, ±2 kJ/mol)

**COCOC(=O)CC#N**

| bond | radicals formed | enthalpy of homolysis (kJ/mol) |
| --- | --- | --- |
| C-C | COCO[C]=O + [CH2]C#N | 342.9 |
| C-O | [CH3] + N#CCC(=O)OC[O] | 350.3 |
| C-O | C[O] + [CH2]OC(=O)CC#N | 377.1 |
| C-H | COCOC(=O)[CH]C#N + [H] | 381.0 |
| C-O | [CH2]OC + N#CCC([O])=O | 386.6 |
| C-O | COC[O] + N#CC[C]=O | 409.9 |
| C-H | CO[CH]OC(=O)CC#N + [H] | 412.1 |
| C-H | [CH2]OCOC(=O)CC#N + [H] | 416.1 |
| C-C | [CH2]C(=O)OCOC + [C]#N | 475.9 |

**COCOC(=O)CC=O**

| bond | radicals formed | enthalpy of homolysis (kJ/mol) |
| --- | --- | --- |
| C-C | [CH2]C(=O)OCOC + [CH]=O | 326.9 |
| C-O | [CH3] + [O]COC(=O)CC=O | 347.6 |
| C-C | COCO[C]=O + [CH2]C=O | 348.1 |
| C-O | C[O] + [CH2]OC(=O)CC=O | 373.3 |
| C-H | COCOC(=O)C[C]=O + [H] | 374.4 |
| C-H | COCOC(=O)[CH]C=O + [H] | 380.2 |
| C-O | [CH2]OC + [O]C(=O)CC=O | 381.7 |
| C-O | COC[O] + O=[C]CC=O | 405.5 |
| C-H | [CH2]OCOC(=O)CC=O + [H] | 408.5 |
| C-H | CO[CH]OC(=O)CC=O + [H] | 412.2 |